**Reaction energies (calculated, isolated molecules, 298.15 K, from a machine-learned potential, ±0.6 kcal/mol)**

| reaction | ΔH (kcal/mol) |
| --- | --- |
| O=C(NCS)NCCO ⇌ C=CNC(=O)NCS + water, O | 6.2 |
| CCC(O)(S)C#N + water, O ⇌ CCC(O)(S)C(N)=O | -24.9 |
| CS(=O)(=O)CC=CCS + water, O ⇌ CS(=O)(=O)CC(O)CCS | -12.0 |